## Conformers, calculated (isolated molecules, atoms numbered as in the SMILES, hydrogens last, from a machine-learned potential, ±0.1 kcal/mol)

### C[C@@H](c1nc[nH]n1)[C@H]1C[C@@H]2CC[C@@H]3OC[C@H]3S[C@H]2N1

| conformer | shape | energy above the lowest (kcal/mol) |
| --- | --- | --- |
| 1 | C1-C2-C3-N4 47°; C1-C2-C8-C9 178°; hydrogen bond N19-H···N4 2.25 Å | 0.00 |
| 2 | C1-C2-C3-N4 50°; C1-C2-C8-C9 180°; hydrogen bond N19-H···N4 2.25 Å | 0.03 |
| 3 | C1-C2-C3-N4 -145°; C1-C2-C8-C9 178° | 0.18 |
| 4 | C1-C2-C3-N4 -61°; C1-C2-C8-C9 60° | 0.50 |
| 5 | C1-C2-C3-N4 93°; C1-C2-C8-C9 67° | 0.59 |

### C[C@@H](c1nc[nH]n1)[P@@](C)[C@@H](S)S(=O)(=O)Nc1ccon1

| conformer | shape | energy above the lowest (kcal/mol) |
| --- | --- | --- |
| 1 | C1-C2-C3-N4 -174°; C1-C2-P8-C9 63°; C2-P8-C10-S11 162°; P8-C10-S11-H31 66°; P8-C10-S12-O13 54° | 0.00 |
| 2 | C1-C2-C3-N4 25°; C1-C2-P8-C9 69°; C2-P8-C10-S11 159°; P8-C10-S11-H31 69°; P8-C10-S12-O13 48° | 0.32 |
| 3 | C1-C2-C3-N4 -144°; C1-C2-P8-C9 -47°; C2-P8-C10-S11 59°; P8-C10-S11-H31 53°; P8-C10-S12-O13 -72° | 2.95 |
| 4 | C1-C2-C3-N4 52°; C1-C2-P8-C9 -174°; C2-P8-C10-S11 96°; P8-C10-S11-H31 42°; P8-C10-S12-O13 78° | 4.25 |
| 5 | C1-C2-C3-N4 57°; C1-C2-P8-C9 -39°; C2-P8-C10-S11 68°; P8-C10-S11-H31 47°; P8-C10-S12-O13 -63° | 4.47 |